# Bond lengths and angles of CC#CCC(=O)OCOC(F)(F)F (calculated, gas phase, atoms numbered as in the SMILES, hydrogens last)

bond: length (Å)
- C1-C2: 1.459
- C2#C3: 1.205
- C3-C4: 1.461
- C4-C5: 1.511
- C5=O6: 1.197
- C5-O7: 1.360
- O7-C8: 1.406
- C8-O9: 1.415
- O9-C10: 1.347
- C10-F11: 1.318
- C10-F12: 1.331
- C10-F13: 1.338

angle: value (degrees)
- C1-C2-C3: 179.5
- C2-C3-C4: 177.7
- C3-C4-C5: 111.4
- C4-C5-O6: 125.7
- C4-C5-O7: 110.5
- O6-C5-O7: 123.8
- C5-O7-C8: 115.3
- O7-C8-O9: 111.1
- C8-O9-C10: 116.1
- O9-C10-F11: 107.9
- O9-C10-F12: 113.0
- O9-C10-F13: 112.0
- F11-C10-F12: 108.6
- F11-C10-F13: 108.4